A distorted molecule: calculated positions (Å) and forces (eV/Å, ±0.009); atoms in the order of the SMILES, hydrogens last

CC(=O)C/C=C\c1ccc(C)cc1:

Energy above the relaxed shape: 1.574 eV

{"atoms": ["C", "C", "O", "C", "C", "C", "C", "C", "C", "C", "C", "C", "C", "H", "H", "H", "H", "H", "H", "H", "H", "H", "H", "H", "H", "H", "H"],
 "positions": [[0.718, 4.295, -0.026], [0.864, 2.911, -0.647], [2.013, 2.424, -0.801], [-0.352, 2.233, -1.032], [-1.256, 1.926, 0.141], [-1.419, 0.79, 0.828], [-0.78, -0.472, 0.539], [-1.502, -1.68, 0.731], [-0.9, -2.834, 0.46], [0.394, -2.938, 0.084], [1.018, -4.38, -0.134], [1.095, -1.886, -0.11], [0.574, -0.611, 0.128], [0.202, 4.118, 1.033], [1.744, 4.656, 0.17], [0.065, 4.928, -0.627], [-0.824, 2.881, -1.752], [-0.192, 1.353, -1.537], [-1.903, 2.747, 0.479], [-2.193, 0.739, 1.609], [-2.538, -1.602, 1.16], [-1.395, -3.713, 0.694], [0.627, -5.186, 0.486], [2.071, -4.346, -0.154], [0.798, -4.691, -1.301], [2.105, -1.934, -0.458], [1.129, 0.254, -0.078]],
 "forces": [[-0.263, -1.272, 2.265], [4.214, 0.37, 0.424], [-2.698, 0.883, 0.29], [-1.842, 0.064, 0.763], [-0.934, 1.478, 0.454], [-0.342, -0.022, -0.156], [1.376, -1.321, -0.096], [-1.534, 3.2, 0.866], [-0.829, -1.351, 0.718], [-0.288, -6.973, -0.038], [-2.116, 0.836, -3.496], [3.271, 5.217, -0.842], [-2.305, -0.361, 0.101], [0.933, 0.518, -2.168], [-0.781, 0.223, -0.301], [0.266, 0.143, 0.152], [-0.676, 0.433, -0.062], [0.91, -2.07, -1.138], [0.378, -0.19, -0.202], [0.385, 0.275, -0.403], [1.094, -0.308, -0.628], [-1.08, -1.636, 0.178], [0.002, 0.348, 0.101], [1.225, 0.086, 0.543], [0.179, 0.614, 2.779], [0.531, -0.103, -0.055], [0.922, 0.919, -0.05]]}